Calculated effects of one substituent (isolated molecules, 298.15 K, ±0.5 kcal/mol):

Bond dissociation enthalpy:

substituent,molecule,product,bond dissociation enthalpy (kcal/mol)
cyanomethyl,CBCC#N,[CH3] + [BH]CC#N,108.0
methoxycarbonyl,CBC(=O)OC,[CH3] + [BH]C(=O)OC,104.0
methylthio,CBSC,[CH3] + [BH]SC,101.6
2-furyl,CBc1ccco1,[CH3] + [BH]c1ccco1,105.6
isopropyl,CBC(C)C,[CH3] + [BH]C(C)C,104.4

substituent,molecule,product,bond dissociation enthalpy (kcal/mol)
methylsulfinyl,CC(=O)OCO[SiH2]S(C)=O,CC(=O)OCO[SiH]S(C)=O + [H],90.7
H,CC(=O)OCO[SiH3],CC(=O)OCO[SiH2] + [H],93.1
2-hydroxyethyl,CC(=O)OCO[SiH2]CCO,CC(=O)OCO[SiH]CCO + [H],93.1
4-methylphenyl,CC(=O)OCO[SiH2]c1ccc(C)cc1,CC(=O)OCO[SiH]c1ccc(C)cc1 + [H],93.9
chloromethyl,CC(=O)OCO[SiH2]CCl,CC(=O)OCO[SiH]CCl + [H],93.9

Proton affinity:

substituent,molecule,product,proton affinity (kcal/mol)
chloro,O=C(O)CC(=O)SCCl,O=C(O)CC(=[OH+])SCCl,202.2
H,CSC(=O)CC(=O)O,CSC(=[OH+])CC(=O)O,207.0
trimethylsilyl,C[Si](C)(C)CSC(=O)CC(=O)O,C[Si](C)(C)CSC(=[OH+])CC(=O)O,211.1
2-furyl,O=C(O)CC(=O)SCc1ccco1,O=C(O)CC(=[OH+])SCc1ccco1,208.5
ethyl,CCCSC(=O)CC(=O)O,CCCSC(=[OH+])CC(=O)O,208.4